Conformers (computed, gas phase, atoms numbered as in the SMILES, hydrogens last, from a machine-learned potential, ±0.1 kcal/mol)

**C/C=C\C=N\C#N**

conformer: shape, relative energy (kcal/mol)
1: C2-C3-C4-N5 180°, 0.00
2: C2-C3-C4-N5 -3°, 2.37

**FC(F)(F)c1ccc(/C=C/[C@H]2C[C@H]2C2CC2)cc1**

1: F1-C2-C5-C6 -1°; C7-C8-C9-C10 7°; C9-C10-C11-C12 147°; C12-C13-C14-C15 -71°, 0.00
2: F1-C2-C5-C6 44°; C7-C8-C9-C10 175°; C9-C10-C11-C12 147°; C12-C13-C14-C15 171°, 0.67
3: F1-C2-C5-C6 5°; C7-C8-C9-C10 -168°; C9-C10-C11-C12 18°; C12-C13-C14-C15 177°, 1.30
4: F1-C2-C5-C6 -110°; C7-C8-C9-C10 12°; C9-C10-C11-C12 16°; C12-C13-C14-C15 178°, 1.35
5: F1-C2-C5-C6 -65°; C7-C8-C9-C10 -162°; C9-C10-C11-C12 27°; C12-C13-C14-C15 -65°, 1.53

**FC(F)(F)c1ccc(/C=C\[C@H]2C[C@H]2C2CC2)cc1**

1: F1-C2-C5-C6 35°; C7-C8-C9-C10 -147°; C9-C10-C11-C12 168°; C12-C13-C14-C15 -71°, 0.00
2: F1-C2-C5-C6 -35°; C7-C8-C9-C10 36°; C9-C10-C11-C12 171°; C12-C13-C14-C15 -115°, 0.19
3: F1-C2-C5-C6 119°; C7-C8-C9-C10 -145°; C9-C10-C11-C12 170°; C12-C13-C14-C15 -113°, 0.22
4: F1-C2-C5-C6 156°; C7-C8-C9-C10 -33°; C9-C10-C11-C12 -134°; C12-C13-C14-C15 -173°, 0.85
5: F1-C2-C5-C6 37°; C7-C8-C9-C10 -153°; C9-C10-C11-C12 52°; C12-C13-C14-C15 176°, 1.45

**FC(F)(F)c1ccc(/C=C\[C@H]2C[C@@H]2C2CC2)cc1**

1: F1-C2-C5-C6 31°; C7-C8-C9-C10 -147°; C9-C10-C11-C12 165°; C12-C13-C14-C15 -17°, 0.00
2: F1-C2-C5-C6 124°; C7-C8-C9-C10 -142°; C9-C10-C11-C12 153°; C12-C13-C14-C15 -64°, 0.15
3: F1-C2-C5-C6 -45°; C7-C8-C9-C10 -36°; C9-C10-C11-C12 -117°; C12-C13-C14-C15 -19°, 1.19
4: F1-C2-C5-C6 -49°; C7-C8-C9-C10 -32°; C9-C10-C11-C12 -121°; C12-C13-C14-C15 99°, 1.45